**Computed geometry and vibrations (gas phase, Å, at the energy minimum)**

CP(C)(=O)CC(=O)CCO, C6H13O3P

23
CP(C)(=O)CC(=O)CCO
H 0.0950 -0.3758 -3.0509
C -0.1737 -0.9306 2.5497
P 0.8097 0.4270 -0.8950
H 1.0439 2.7957 -0.7717
H 2.0981 2.0906 -2.0052
O 1.7805 0.0531 0.1645
H 0.3669 2.3123 -2.3450
H 1.0849 0.3243 1.7959
H -2.0100 -1.9092 1.9770
C -0.8993 0.4954 -0.2811
H -0.9401 1.2851 0.4681
H -0.3846 -1.1779 3.5899
H -2.1201 -0.1403 2.1467
C -1.5029 -0.9647 1.7840
H 0.5261 -1.6889 -1.9433
O -1.5307 -1.7790 -0.4557
C 1.0975 2.0645 -1.5764
C 0.8047 -0.6968 -2.2899
H 1.8092 -0.7231 -2.7099
H 0.4985 -1.6950 2.1532
O 0.4375 0.3383 2.5209
C -1.3358 -0.8436 0.2929
H -1.5552 0.7383 -1.1188

Vibrational wavenumbers, cm⁻¹: 43, 74, 128, 137, 174, 181, 200, 220, 222, 238, 279, 341, 362, 383, 462, 541, 612, 698, 737, 750, 761, 800, 816, 869, 885, 910, 933, 953, 962, 1054, 1084, 1134, 1166, 1217, 1235, 1258, 1295, 1331, 1342, 1354, 1413, 1436, 1454, 1456, 1465, 1466, 1473, 1480, 1513, 1751, 3034, 3045, 3047, 3050, 3058, 3090, 3117, 3129, 3139, 3143, 3144, 3158, 3587
Zero-point energy: 119.8 kcal/mol
Entropy at 298.15 K (vibrations below 60 cm^-1 counted as 60): 450.6 J/(mol K)
Rotational constants (GHz): 1.621, 0.900, 0.707

O=C(O)c1c[nH]cc1NC(=O)[C@H]1CCS[C@@H]2CCCCC[C@@H]21, C16H22N2O3S

44
O=C(O)c1c[nH]cc1NC(=O)[C@H]1CCS[C@@H]2CCCCC[C@@H]21
C -1.7888 -0.5967 -2.4138
C 0.6524 3.3045 -0.0406
H -4.4119 -2.4811 -3.1816
C 0.7895 -0.1426 3.5006
H -2.8492 -4.3429 -0.3698
H 2.6137 1.2335 1.7591
H 2.0958 0.4971 -1.4715
C 1.2930 1.0088 -0.9286
H 0.9712 4.3429 0.0370
H -0.8464 1.0293 0.6441
S 0.4324 2.7279 1.6606
H 2.0300 -1.8853 3.7903
O -1.3321 -2.6764 -0.3544
H 0.3291 -0.4483 4.4414
N -3.4972 -0.6633 -3.8128
C -3.6139 -1.7735 -3.0532
H 3.3272 0.3756 0.4206
C -0.3401 0.2629 2.5540
C -2.5609 -1.7729 -2.1578
C 1.1721 0.3291 0.4499
H 1.4240 0.7162 3.7346
C 1.6751 2.4864 -0.8159
C 2.5299 0.3225 1.1662
C -2.2689 -2.7465 -1.1284
H -0.8772 -0.6455 2.2638
H 0.8870 -0.7199 0.3033
O -0.2322 1.7066 -2.6663
H 3.6654 -0.6835 2.6612
H 3.0542 -1.7522 1.4214
C 1.6251 -1.3050 2.9597
H 2.6481 2.5657 -0.3301
C 2.7870 -0.8983 2.0486
C 0.0500 0.9932 1.2700
H -0.4111 -0.9542 -0.9736
H 0.9542 -1.9807 2.4224
O -3.1442 -3.7695 -1.0879
H -2.1253 0.9983 -3.9268
C -2.3907 0.0786 -3.4458
H -4.1291 -0.4047 -4.5466
H 1.7624 2.8986 -1.8204
H -0.3116 3.2866 -0.5494
N -0.6487 -0.2815 -1.6862
H -1.0561 0.8940 3.0848
C 0.0669 0.8663 -1.8324

Vibrational wavenumbers, cm⁻¹: 9, 34, 46, 68, 92, 98, 114, 125, 145, 172, 183, 204, 215, 254, 261, 273, 305, 333, 334, 361, 382, 408, 428, 442, 467, 517, 527, 549, 556, 573, 591, 639, 654, 659, 684, 697, 701, 710, 752, 762, 776, 793, 799, 824, 832, 841, 886, 893, 900, 920, 947, 950, 971, 1000, 1013, 1030, 1048, 1073, 1075, 1082, 1088, 1121, 1146, 1156, 1158, 1166, 1180, 1192, 1216, 1229, 1244, 1252, 1263, 1270, 1286, 1296, 1305, 1312, 1327, 1342, 1352, 1362, 1368, 1377, 1385, 1392, 1394, 1399, 1406, 1421, 1457, 1474, 1480, 1485, 1492, 1494, 1495, 1510, 1515, 1547, 1603, 1628, 1721, 1759, 2995, 3012, 3013, 3020, 3025, 3028, 3031, 3036, 3056, 3057, 3059, 3067, 3074, 3077, 3090, 3107, 3115, 3284, 3318, 3579, 3687, 3777
Zero-point energy: 233.8 kcal/mol
Entropy at 298.15 K (vibrations below 60 cm^-1 counted as 60): 604.8 J/(mol K)
Rotational constants (GHz): 0.389, 0.186, 0.146

CC(=O)CC(=O)/C=C\[C@H](O)[S@](C)=O, C8H12O4S

25
CC(=O)CC(=O)/C=C\[C@H](O)[S@](C)=O
H -0.7779 -0.6793 1.5342
O -2.2723 -3.3983 0.0994
C 0.7057 -1.7071 0.3674
S -1.9890 -1.9484 -0.1423
H 2.1444 -0.9106 -0.9420
O 3.3997 1.6091 -0.9623
C -0.5999 -1.6575 1.0930
H 1.0327 3.0721 0.4862
H 1.6787 4.1102 -0.7704
H -3.2477 -1.3954 1.7930
H 1.3020 -2.5867 0.5768
H -1.2384 -3.3740 1.6059
H 0.4228 2.1838 -2.0401
O -0.6853 0.6854 -0.3885
C 0.4307 0.4461 -0.8216
H 1.5792 0.9179 -2.5698
C -3.2424 -1.0419 0.7640
H 2.7543 3.5573 0.5357
C 1.1715 -0.7828 -0.4878
C 1.1465 1.4394 -1.7180
H -3.0099 0.0188 0.7009
C 2.2863 2.0790 -0.9322
H -4.1930 -1.2570 0.2830
C 1.9244 3.2807 -0.1061
O -0.7230 -2.6606 2.0415

Vibrational wavenumbers, cm⁻¹: 24, 28, 43, 72, 86, 120, 143, 156, 202, 227, 233, 297, 319, 334, 348, 383, 441, 468, 513, 540, 564, 589, 628, 691, 707, 758, 800, 851, 853, 921, 957, 970, 1002, 1010, 1050, 1063, 1072, 1124, 1148, 1152, 1199, 1227, 1258, 1289, 1322, 1326, 1400, 1440, 1457, 1465, 1468, 1470, 1477, 1484, 1646, 1719, 1778, 3042, 3049, 3077, 3105, 3111, 3151, 3159, 3165, 3168, 3176, 3199, 3450
Zero-point energy: 121.7 kcal/mol
Entropy at 298.15 K (vibrations below 60 cm^-1 counted as 60): 511.8 J/(mol K)
Rotational constants (GHz): 1.574, 0.335, 0.313

C=CC/C=C(\O)CC(C)C, C9H16O

26
C=CC/C=C(\O)CC(C)C
H -1.6953 -0.3886 1.1051
C 0.0325 -0.2872 -1.5792
H -0.9012 -2.6996 1.8516
H 0.5538 2.6877 -3.2639
C 0.1590 1.2347 -1.7049
H -0.2608 1.2301 -3.8353
C -1.5234 -0.7688 3.4955
H 1.2991 2.8654 -0.8548
H 0.9798 -0.7572 -1.8514
C -0.3538 -0.7466 -0.2125
H -0.8090 1.6689 -1.4466
H 0.4307 -0.1841 3.0267
C 0.4928 1.6062 -3.1433
C -0.3520 -0.9196 2.8749
C 1.2068 1.7846 -0.7471
H 1.3367 -1.8789 0.1614
H 2.1837 1.3415 -0.9540
H -0.7235 -0.6373 -2.2875
H 1.4567 1.1835 -3.4343
C -0.0322 -2.0387 1.9246
H 0.9543 1.5654 0.2896
H -2.3240 -1.4854 3.3587
O -1.5699 -0.2486 0.1592
C 0.3871 -1.5527 0.5591
H -1.7063 0.0603 4.1634
H 0.7785 -2.6350 2.3450

Vibrational wavenumbers, cm⁻¹: 36, 51, 68, 105, 123, 195, 223, 240, 256, 306, 350, 386, 403, 420, 441, 517, 583, 673, 709, 766, 842, 847, 892, 922, 934, 942, 965, 977, 979, 1030, 1064, 1123, 1135, 1154, 1187, 1202, 1252, 1258, 1312, 1314, 1327, 1355, 1376, 1389, 1405, 1413, 1422, 1456, 1474, 1484, 1492, 1499, 1510, 1514, 1682, 1728, 3019, 3024, 3025, 3027, 3048, 3077, 3080, 3095, 3102, 3110, 3114, 3137, 3153, 3198, 3234, 3745
Zero-point energy: 145.7 kcal/mol
Entropy at 298.15 K (vibrations below 60 cm^-1 counted as 60): 452.6 J/(mol K)
Rotational constants (GHz): 2.733, 0.610, 0.594

NC(=O)c1c[nH]c(C2CC2)n1, C7H9N3O

20
NC(=O)c1c[nH]c(C2CC2)n1
H -2.6396 -0.0628 -1.0010
C 1.0080 -1.0908 -1.6833
C 1.1710 0.5998 1.5168
N 1.6882 -0.6246 -0.5861
N -2.6168 -0.5447 -1.8807
C 0.4371 1.8422 1.9578
N -0.4205 -0.0679 -0.2647
H 2.6731 -0.7136 -0.4168
H -3.4475 -0.6875 -2.4218
O -1.3148 -1.6015 -3.4153
H 2.2202 0.5306 1.7663
H -0.3254 2.1979 1.2824
C -0.2917 -0.7369 -1.4659
C 0.7896 -0.0168 0.2400
H 1.4772 -1.6125 -2.4955
C -1.4380 -1.0102 -2.3558
C 0.1847 0.5458 2.6569
H 1.0089 2.5992 2.4715
H 0.5816 0.4126 3.6511
H -0.7451 0.0416 2.4442

Vibrational wavenumbers, cm⁻¹: 29, 72, 113, 122, 195, 221, 236, 382, 411, 421, 497, 548, 603, 649, 657, 702, 738, 765, 798, 819, 828, 917, 922, 993, 1002, 1064, 1091, 1093, 1103, 1121, 1122, 1198, 1212, 1225, 1251, 1341, 1399, 1423, 1465, 1473, 1518, 1590, 1600, 1634, 1755, 3151, 3154, 3177, 3244, 3256, 3297, 3603, 3671, 3752
Zero-point energy: 101.0 kcal/mol
Entropy at 298.15 K (vibrations below 60 cm^-1 counted as 60): 417.2 J/(mol K)
Rotational constants (GHz): 2.544, 0.669, 0.553